Vibrations of CC[C@H]1C[C@H]1N[C@H](C(=O)O)[C@H]1CNC[C@H](N)C1, C12H23N3O2 (calculated, gas phase, harmonic)

Frequencies (harmonic, cm-1): 30, 43, 49, 62, 84, 94, 116, 128, 171, 180, 220, 237, 258, 274, 279, 304, 328, 376, 387, 413, 454, 458, 484, 501, 565, 578, 631, 645, 695, 723, 771, 784, 796, 807, 828, 845, 871, 892, 903, 932, 941, 957, 969, 976, 1000, 1026, 1044, 1060, 1072, 1086, 1110, 1117, 1131, 1141, 1148, 1153, 1162, 1167, 1195, 1202, 1210, 1220, 1258, 1271, 1288, 1297, 1306, 1316, 1324, 1346, 1355, 1361, 1377, 1392, 1404, 1414, 1418, 1424, 1425, 1434, 1482, 1486, 1494, 1498, 1501, 1504, 1506, 1511, 1516, 1666, 1809, 2908, 2934, 3002, 3027, 3033, 3034, 3057, 3070, 3076, 3086, 3090, 3100, 3108, 3110, 3113, 3141, 3148, 3237, 3484, 3536, 3553, 3570, 3768
Zero-point energy: 938.2 kJ/mol
Entropy at 298.15 K (vibrations below 60 cm^-1 counted as 60): 564.5 J/(mol K)
Rotational constants (GHz): 0.768, 0.264, 0.220